Calculated vibrations (gas phase, harmonic):

NS(=O)(=O)c1cnc(NC(=O)c2ccc([N+](=O)[O-])nc2F)cn1, C10H7FN6O5S:

Vibrational wavenumbers, cm⁻¹: 16, 20, 31, 43, 52, 56, 80, 114, 124, 164, 191, 206, 219, 225, 273, 289, 306, 356, 386, 389, 399, 424, 425, 452, 462, 489, 508, 526, 558, 572, 581, 608, 636, 647, 668, 685, 725, 733, 764, 795, 805, 825, 874, 890, 902, 913, 947, 968, 976, 1022, 1037, 1081, 1102, 1134, 1162, 1185, 1210, 1220, 1261, 1275, 1290, 1312, 1325, 1377, 1385, 1424, 1451, 1473, 1490, 1562, 1584, 1590, 1611, 1622, 1644, 1648, 1746, 3219, 3221, 3256, 3256, 3554, 3605, 3676
Zero-point energy: 510 kJ/mol
Entropy at 298.15 K (vibrations below 60 cm^-1 counted as 60): 613.3 J/(mol K)
Rotational constants (GHz): 1.099, 0.072, 0.069

NS(=O)(=O)c1cnc(OC(=O)c2cccnn2)c2snnc12, C10H6N6O4S2:

Vibrational wavenumbers, cm⁻¹: 25, 27, 48, 56, 70, 92, 120, 128, 169, 195, 205, 209, 228, 256, 278, 325, 370, 375, 394, 416, 426, 446, 490, 507, 517, 524, 553, 584, 598, 611, 634, 636, 661, 690, 718, 761, 774, 794, 794, 833, 864, 900, 944, 958, 977, 1020, 1026, 1053, 1074, 1086, 1103, 1120, 1154, 1175, 1205, 1207, 1266, 1281, 1306, 1312, 1374, 1395, 1422, 1424, 1471, 1482, 1577, 1591, 1603, 1623, 1625, 1836, 3200, 3215, 3219, 3228, 3546, 3672
Zero-point energy: 461 kJ/mol
Entropy at 298.15 K (vibrations below 60 cm^-1 counted as 60): 583.7 J/(mol K)
Rotational constants (GHz): 0.394, 0.173, 0.146

NS(=O)(=O)c1cnc(OC(=O)n2ccnn2)nc1, C7H6N6O4S:

Vibrational wavenumbers, cm⁻¹: 16, 22, 37, 44, 80, 110, 155, 161, 177, 208, 210, 297, 373, 384, 386, 415, 434, 478, 504, 516, 538, 573, 617, 618, 653, 701, 726, 760, 780, 801, 876, 894, 895, 909, 949, 983, 998, 1004, 1052, 1071, 1087, 1105, 1156, 1194, 1208, 1217, 1236, 1296, 1299, 1315, 1372, 1404, 1430, 1443, 1494, 1546, 1590, 1611, 1619, 1840, 3203, 3205, 3288, 3310, 3545, 3663
Zero-point energy: 413 kJ/mol
Entropy at 298.15 K (vibrations below 60 cm^-1 counted as 60): 528.4 J/(mol K)
Rotational constants (GHz): 1.681, 0.143, 0.140

NS(=O)(=O)c1cnc(S(=O)(=O)Nc2ccnnc2)nc1Cl, C8H7ClN6O4S2:

Vibrational wavenumbers, cm⁻¹: 13, 20, 28, 51, 71, 108, 137, 142, 156, 173, 189, 218, 239, 259, 283, 307, 322, 337, 384, 395, 402, 420, 447, 471, 483, 502, 511, 535, 560, 573, 619, 639, 659, 672, 690, 708, 760, 797, 849, 865, 881, 914, 926, 928, 997, 999, 1015, 1068, 1076, 1082, 1118, 1184, 1189, 1197, 1210, 1220, 1270, 1283, 1319, 1339, 1348, 1415, 1435, 1437, 1472, 1490, 1574, 1581, 1584, 1610, 1630, 3172, 3198, 3213, 3238, 3553, 3559, 3677
Zero-point energy: 469 kJ/mol
Entropy at 298.15 K (vibrations below 60 cm^-1 counted as 60): 588.5 J/(mol K)
Rotational constants (GHz): 0.391, 0.167, 0.143

NS(=O)(=O)c1cnc2[nH]ccc2c1, C7H7N3O2S:

Vibrational wavenumbers, cm⁻¹: 20, 83, 147, 164, 213, 237, 279, 347, 372, 418, 430, 481, 488, 516, 556, 601, 609, 635, 641, 708, 738, 790, 803, 881, 884, 906, 937, 953, 968, 1087, 1094, 1104, 1110, 1184, 1227, 1272, 1304, 1330, 1374, 1411, 1434, 1456, 1520, 1545, 1590, 1617, 1647, 3197, 3209, 3258, 3275, 3538, 3654, 3680
Zero-point energy: 382 kJ/mol
Entropy at 298.15 K (vibrations below 60 cm^-1 counted as 60): 428.3 J/(mol K)
Rotational constants (GHz): 2.042, 0.428, 0.381